# Bond dissociation enthalpy by substituent, computed (gas phase, 298.15 K, machine-learned potential, ±2 kJ/mol)

substituent: molecule, product, bond dissociation enthalpy (kJ/mol)
dimethylamino: CN(C)C=C=O, CN(C)[C]=C=O + [H], 342
amino: NC=C=O, N[C]=C=O + [H], 356
2-thienyl: O=C=Cc1cccs1, O=C=[C]c1cccs1 + [H], 376
mercapto: O=C=CS, O=C=[C]S + [H], 379
dimethylphosphino: CP(C)C=C=O, CP(C)[C]=C=O + [H], 381
4-aminophenyl: Nc1ccc(C=C=O)cc1, Nc1ccc([C]=C=O)cc1 + [H], 385
hydroxy: O=C=CO, O=C=[C]O + [H], 387
4-methylphenyl: Cc1ccc(C=C=O)cc1, Cc1ccc([C]=C=O)cc1 + [H], 398
4-fluorophenyl: O=C=Cc1ccc(F)cc1, O=C=[C]c1ccc(F)cc1 + [H], 400
4-chlorophenyl: O=C=Cc1ccc(Cl)cc1, O=C=[C]c1ccc(Cl)cc1 + [H], 402
phenyl: O=C=Cc1ccccc1, O=C=[C]c1ccccc1 + [H], 403
methylsulfinyl: CS(=O)C=C=O, CS(=O)[C]=C=O + [H], 403
vinyl: C=CC=C=O, C=C[C]=C=O + [H], 405
cyclopropyl: O=C=CC1CC1, O=C=[C]C1CC1 + [H], 406
isopropenyl: C=C(C)C=C=O, C=C(C)[C]=C=O + [H], 407
4-cyanophenyl: N#Cc1ccc(C=C=O)cc1, N#Cc1ccc([C]=C=O)cc1 + [H], 410
trifluoromethoxy: O=C=COC(F)(F)F, O=C=[C]OC(F)(F)F + [H], 414
acetoxy: CC(=O)OC=C=O, CC(=O)O[C]=C=O + [H], 418
trimethylsilyl: C[Si](C)(C)C=C=O, C[Si](C)(C)[C]=C=O + [H], 420
cyano: N#CC=C=O, N#C[C]=C=O + [H], 421
cyclobutyl: O=C=CC1CCC1, O=C=[C]C1CCC1 + [H], 422
ethyl: CCC=C=O, CC[C]=C=O + [H], 423
bromo: O=C=CBr, O=C=[C]Br + [H], 423
oxiranyl: O=C=CC1CO1, O=C=[C]C1CO1 + [H], 424
aminomethyl: NCC=C=O, NC[C]=C=O + [H], 424
allyl: C=CCC=C=O, C=CC[C]=C=O + [H], 424
benzyl: O=C=CCc1ccccc1, O=C=[C]Cc1ccccc1 + [H], 425
2-hydroxyethyl: O=C=CCCO, O=C=[C]CCO + [H], 425
carboxymethyl: O=C=CCC(=O)O, O=C=[C]CC(=O)O + [H], 426
methoxymethyl: COCC=C=O, COC[C]=C=O + [H], 428
propargyl: C#CCC=C=O, C#CC[C]=C=O + [H], 429
chloromethyl: O=C=CCCl, O=C=[C]CCl + [H], 430
dihydroxyboryl: O=C=CB(O)O, O=C=[C]B(O)O + [H], 433
cyanomethyl: N#CCC=C=O, N#CC[C]=C=O + [H], 434
methylsulfonyl: CS(=O)(=O)C=C=O, CS(=O)(=O)[C]=C=O + [H], 443
H: C=C=O, [CH]=C=O + [H], 443
carbamoyl: NC(=O)C=C=O, NC(=O)[C]=C=O + [H], 445
acetyl: CC(=O)C=C=O, CC(=O)[C]=C=O + [H], 447
difluoromethyl: O=C=CC(F)F, O=C=[C]C(F)F + [H], 449
nitro: O=C=C[N+](=O)[O-], O=C=[C][N+](=O)[O-] + [H], 463

nitro: NCNS(=O)(=O)c1cccc([N+](=O)[O-])c1, NCN[S](=O)=O + O=[N+]([O-])c1c[c]ccc1, 344
cyano: N#Cc1cccc(S(=O)(=O)NCN)c1, N#Cc1c[c]ccc1 + NCN[S](=O)=O, 345
bromo: NCNS(=O)(=O)c1cccc(Br)c1, NCN[S](=O)=O + Brc1c[c]ccc1, 345
formyl: NCNS(=O)(=O)c1cccc(C=O)c1, NCN[S](=O)=O + O=Cc1c[c]ccc1, 345
chloro: NCNS(=O)(=O)c1cccc(Cl)c1, NCN[S](=O)=O + Clc1c[c]ccc1, 345
trifluoromethyl: NCNS(=O)(=O)c1cccc(C(F)(F)F)c1, NCN[S](=O)=O + FC(F)(F)c1c[c]ccc1, 346
carboxy: NCNS(=O)(=O)c1cccc(C(=O)O)c1, NCN[S](=O)=O + O=C(O)c1c[c]ccc1, 346
methylsulfonyl: CS(=O)(=O)c1cccc(S(=O)(=O)NCN)c1, CS(=O)(=O)c1c[c]ccc1 + NCN[S](=O)=O, 347
hydroxymethyl: NCNS(=O)(=O)c1cccc(CO)c1, NCN[S](=O)=O + OCc1c[c]ccc1, 347
ethynyl: C#Cc1cccc(S(=O)(=O)NCN)c1, C#Cc1c[c]ccc1 + NCN[S](=O)=O, 347
methoxycarbonyl: COC(=O)c1cccc(S(=O)(=O)NCN)c1, COC(=O)c1c[c]ccc1 + NCN[S](=O)=O, 348
mercapto: NCNS(=O)(=O)c1cccc(S)c1, NCN[S](=O)=O + Sc1c[c]ccc1, 348
acetyl: CC(=O)c1cccc(S(=O)(=O)NCN)c1, CC(=O)c1c[c]ccc1 + NCN[S](=O)=O, 348
fluoro: NCNS(=O)(=O)c1cccc(F)c1, NCN[S](=O)=O + Fc1c[c]ccc1, 348
hydroxy: NCNS(=O)(=O)c1cccc(O)c1, NCN[S](=O)=O + Oc1c[c]ccc1, 349
vinyl: C=Cc1cccc(S(=O)(=O)NCN)c1, C=Cc1c[c]ccc1 + NCN[S](=O)=O, 349
cyclopropyl: NCNS(=O)(=O)c1cccc(C2CC2)c1, NCN[S](=O)=O + [c]1cccc(C2CC2)c1, 349
carbamoyl: NCNS(=O)(=O)c1cccc(C(N)=O)c1, NCN[S](=O)=O + NC(=O)c1c[c]ccc1, 350
acetamido: CC(=O)Nc1cccc(S(=O)(=O)NCN)c1, CC(=O)Nc1c[c]ccc1 + NCN[S](=O)=O, 350
methylthio: CSc1cccc(S(=O)(=O)NCN)c1, CSc1c[c]ccc1 + NCN[S](=O)=O, 350
phenyl: NCNS(=O)(=O)c1cccc(-c2ccccc2)c1, NCN[S](=O)=O + [c]1cccc(-c2ccccc2)c1, 350
ethyl: CCc1cccc(S(=O)(=O)NCN)c1, CCc1c[c]ccc1 + NCN[S](=O)=O, 350
methoxy: COc1cccc(S(=O)(=O)NCN)c1, COc1c[c]ccc1 + NCN[S](=O)=O, 350
aminomethyl: NCNS(=O)(=O)c1cccc(CN)c1, NCN[S](=O)=O + NCc1c[c]ccc1, 351
tert-butyl: CC(C)(C)c1cccc(S(=O)(=O)NCN)c1, CC(C)(C)c1c[c]ccc1 + NCN[S](=O)=O, 351
isopropyl: CC(C)c1cccc(S(=O)(=O)NCN)c1, CC(C)c1c[c]ccc1 + NCN[S](=O)=O, 351
H: NCNS(=O)(=O)c1ccccc1, NCN[S](=O)=O + [c]1ccccc1, 352
acetoxy: CC(=O)Oc1cccc(S(=O)(=O)NCN)c1, CC(=O)Oc1c[c]ccc1 + NCN[S](=O)=O, 354
methyl: Cc1cccc(S(=O)(=O)NCN)c1, Cc1c[c]ccc1 + NCN[S](=O)=O, 355
amino: NCNS(=O)(=O)c1cccc(N)c1, NCN[S](=O)=O + Nc1c[c]ccc1, 356
dimethylamino: CN(C)c1cccc(S(=O)(=O)NCN)c1, CN(C)c1c[c]ccc1 + NCN[S](=O)=O, 358

dimethylamino: CN(C)c1cnc(-c2ccccc2)nc1, CN(C)c1[c]nc(-c2ccccc2)nc1 + [H], 433
carbamoyl: NC(=O)c1cnc(-c2ccccc2)nc1, NC(=O)c1[c]nc(-c2ccccc2)nc1 + [H], 433
tert-butyl: CC(C)(C)c1cnc(-c2ccccc2)nc1, CC(C)(C)c1[c]nc(-c2ccccc2)nc1 + [H], 436
methoxy: COc1cnc(-c2ccccc2)nc1, COc1[c]nc(-c2ccccc2)nc1 + [H], 437
acetamido: CC(=O)Nc1cnc(-c2ccccc2)nc1, CC(=O)Nc1[c]nc(-c2ccccc2)nc1 + [H], 437
methylthio: CSc1cnc(-c2ccccc2)nc1, CSc1[c]nc(-c2ccccc2)nc1 + [H], 437
cyclopropyl: c1ccc(-c2ncc(C3CC3)cn2)cc1, [c]1nc(-c2ccccc2)ncc1C1CC1 + [H], 438
hydroxy: Oc1cnc(-c2ccccc2)nc1, Oc1[c]nc(-c2ccccc2)nc1 + [H], 438
isopropyl: CC(C)c1cnc(-c2ccccc2)nc1, CC(C)c1[c]nc(-c2ccccc2)nc1 + [H], 438
vinyl: C=Cc1cnc(-c2ccccc2)nc1, C=Cc1[c]nc(-c2ccccc2)nc1 + [H], 439
acetyl: CC(=O)c1cnc(-c2ccccc2)nc1, CC(=O)c1[c]nc(-c2ccccc2)nc1 + [H], 439
amino: Nc1cnc(-c2ccccc2)nc1, Nc1[c]nc(-c2ccccc2)nc1 + [H], 440
ethyl: CCc1cnc(-c2ccccc2)nc1, CCc1[c]nc(-c2ccccc2)nc1 + [H], 441
methyl: Cc1cnc(-c2ccccc2)nc1, Cc1[c]nc(-c2ccccc2)nc1 + [H], 441
aminomethyl: NCc1cnc(-c2ccccc2)nc1, NCc1[c]nc(-c2ccccc2)nc1 + [H], 441
phenyl: c1ccc(-c2cnc(-c3ccccc3)nc2)cc1, [c]1nc(-c2ccccc2)ncc1-c1ccccc1 + [H], 441
hydroxymethyl: OCc1cnc(-c2ccccc2)nc1, OCc1[c]nc(-c2ccccc2)nc1 + [H], 442
mercapto: Sc1cnc(-c2ccccc2)nc1, Sc1[c]nc(-c2ccccc2)nc1 + [H], 442
formyl: O=Cc1cnc(-c2ccccc2)nc1, O=Cc1[c]nc(-c2ccccc2)nc1 + [H], 443
H: c1ccc(-c2ncccn2)cc1, [c]1ccnc(-c2ccccc2)n1 + [H], 443
acetoxy: CC(=O)Oc1cnc(-c2ccccc2)nc1, CC(=O)Oc1[c]nc(-c2ccccc2)nc1 + [H], 446
trifluoromethyl: FC(F)(F)c1cnc(-c2ccccc2)nc1, FC(F)(F)c1[c]nc(-c2ccccc2)nc1 + [H], 447
fluoro: Fc1cnc(-c2ccccc2)nc1, Fc1[c]nc(-c2ccccc2)nc1 + [H], 447
ethynyl: C#Cc1cnc(-c2ccccc2)nc1, C#Cc1[c]nc(-c2ccccc2)nc1 + [H], 447
methoxycarbonyl: COC(=O)c1cnc(-c2ccccc2)nc1, COC(=O)c1[c]nc(-c2ccccc2)nc1 + [H], 448
carboxy: O=C(O)c1cnc(-c2ccccc2)nc1, O=C(O)c1[c]nc(-c2ccccc2)nc1 + [H], 448
methylsulfonyl: CS(=O)(=O)c1cnc(-c2ccccc2)nc1, CS(=O)(=O)c1[c]nc(-c2ccccc2)nc1 + [H], 448
bromo: Brc1cnc(-c2ccccc2)nc1, Brc1[c]nc(-c2ccccc2)nc1 + [H], 448
chloro: Clc1cnc(-c2ccccc2)nc1, Clc1[c]nc(-c2ccccc2)nc1 + [H], 449
cyano: N#Cc1cnc(-c2ccccc2)nc1, N#Cc1[c]nc(-c2ccccc2)nc1 + [H], 449
nitro: O=[N+]([O-])c1cnc(-c2ccccc2)nc1, O=[N+]([O-])c1[c]nc(-c2ccccc2)nc1 + [H], 453